**Calculated geometry and vibrations (gas phase, Å, at the energy minimum)**

**NC[C@@H]1C[C@H](NO)C[C@H]1NCc1csnn1, C9H17N5OS**

Vibrational wavenumbers, cm⁻¹: 25, 38, 48, 60, 92, 134, 138, 179, 191, 220, 264, 292, 327, 342, 361, 377, 381, 452, 472, 511, 521, 530, 581, 598, 640, 672, 720, 784, 797, 807, 823, 874, 881, 895, 901, 932, 957, 977, 997, 1006, 1015, 1039, 1049, 1056, 1088, 1121, 1133, 1139, 1161, 1170, 1193, 1208, 1239, 1246, 1256, 1282, 1292, 1307, 1319, 1333, 1347, 1354, 1359, 1368, 1389, 1394, 1418, 1441, 1484, 1488, 1495, 1501, 1510, 1517, 1541, 1653, 2960, 3007, 3013, 3024, 3047, 3053, 3058, 3063, 3091, 3104, 3114, 3260, 3478, 3488, 3492, 3583, 3809
Zero-point energy: 174.9 kcal/mol
Entropy at 298.15 K (vibrations below 60 cm^-1 counted as 60): 528.0 J/(mol K)
Rotational constants (GHz): 0.625, 0.354, 0.283

33
NC[C@@H]1C[C@H](NO)C[C@H]1NCc1csnn1
N 0.928 -0.702 -2.928
H -0.567 -0.680 2.780
H 0.494 2.994 2.694
C 0.731 3.054 1.645
H 0.133 -1.901 3.613
C -0.461 -0.156 0.024
H -0.779 0.819 -1.934
C -0.940 -0.132 -1.430
H -2.010 -0.356 -1.451
C -0.363 -1.653 0.321
H 1.374 -1.512 1.547
H 0.555 0.245 0.054
C -0.150 -1.259 -2.107
H -1.999 2.489 1.407
N -1.254 0.593 0.994
N -0.387 -1.677 2.776
H 0.583 -3.086 1.596
H -1.378 -2.057 0.404
N 0.560 2.864 -0.625
H 1.476 -1.472 -3.297
H 1.391 -2.101 -0.843
H -0.774 -1.797 -2.822
C -1.391 2.008 0.641
N 1.738 3.381 -0.554
H -2.179 0.182 1.057
S 2.182 3.656 1.043
C 0.308 -2.183 -0.951
H 1.767 0.885 -2.302
H 0.066 -3.229 -1.139
C -0.045 2.662 0.586
O 1.867 -0.040 -2.058
C 0.395 -2.010 1.587
H -1.873 2.171 -0.328

**C=C(C)/C=N\OC(=O)CO, C6H9NO3**

Vibrational wavenumbers, cm⁻¹: 34, 40, 110, 142, 146, 216, 257, 319, 336, 341, 367, 440, 533, 548, 579, 601, 734, 774, 814, 886, 936, 951, 980, 1000, 1037, 1061, 1073, 1130, 1240, 1264, 1308, 1341, 1358, 1423, 1454, 1471, 1489, 1489, 1502, 1654, 1681, 1819, 3055, 3058, 3091, 3137, 3141, 3152, 3163, 3245, 3753
Zero-point energy: 93.9 kcal/mol
Entropy at 298.15 K (vibrations below 60 cm^-1 counted as 60): 425.3 J/(mol K)
Rotational constants (GHz): 3.782, 0.613, 0.531

19
C=C(C)/C=N\OC(=O)CO
C 0.676 1.847 0.835
O 0.112 4.145 1.081
C -1.024 -0.699 -0.710
H -1.295 2.638 0.996
H 0.961 3.963 1.500
C -0.262 -1.950 -0.629
H -0.494 3.000 -0.523
H 1.440 -3.080 -0.042
H 1.802 -1.389 -0.421
H -1.811 -2.937 -1.684
H -0.367 -3.982 -1.198
O 0.433 0.587 0.397
C -0.340 2.929 0.555
C -0.846 -3.014 -1.202
C 1.078 -2.058 0.038
O 1.696 2.055 1.432
H -1.975 -0.758 -1.227
H 1.020 -1.784 1.089
N -0.804 0.489 -0.286

**NC(=O)[C@@H]1C[C@@H]2CC[C@@H](F)[C@@H](OC(F)(F)F)[C@H]2C1, C11H15F4NO2**

Vibrational wavenumbers, cm⁻¹: 27, 35, 46, 55, 73, 106, 141, 160, 185, 197, 226, 270, 289, 307, 324, 348, 370, 434, 440, 456, 501, 552, 572, 588, 605, 620, 645, 659, 700, 746, 779, 786, 809, 852, 882, 918, 942, 964, 977, 993, 1017, 1029, 1054, 1067, 1082, 1100, 1112, 1138, 1146, 1169, 1186, 1197, 1204, 1225, 1248, 1267, 1278, 1280, 1299, 1307, 1314, 1324, 1330, 1344, 1353, 1377, 1398, 1407, 1409, 1415, 1435, 1443, 1492, 1497, 1502, 1506, 1627, 1758, 3012, 3022, 3030, 3046, 3057, 3058, 3060, 3071, 3084, 3089, 3112, 3113, 3116, 3611, 3755
Zero-point energy: 166.0 kcal/mol
Entropy at 298.15 K (vibrations below 60 cm^-1 counted as 60): 546.4 J/(mol K)
Rotational constants (GHz): 0.635, 0.273, 0.221

33
NC(=O)[C@@H]1C[C@@H]2CC[C@@H](F)[C@@H](OC(F)(F)F)[C@H]2C1
H 0.871 -2.551 2.791
O -3.257 1.007 -0.550
C -0.262 -2.137 0.979
H -1.334 -1.897 -1.903
H 0.719 1.032 -1.527
C -0.226 1.075 -0.986
C 1.007 -0.470 2.360
H 1.863 -2.158 1.390
H 0.121 -0.210 2.946
H -0.482 2.123 -0.833
H -1.198 -1.975 1.523
C -1.369 -1.113 -1.148
N -3.066 1.745 -2.671
H 0.730 -1.364 -0.748
F 4.203 0.806 -0.361
C -2.641 1.028 -1.600
H -2.298 -1.216 -0.586
H -1.063 0.260 -2.835
F 2.107 -0.297 3.185
C -0.113 0.281 0.307
C 1.090 0.508 1.199
C 3.178 1.226 0.360
H -1.008 0.477 0.909
H -2.553 1.769 -3.529
C 0.934 -1.916 1.909
C -1.321 0.303 -1.777
H 1.137 1.528 1.579
F 3.633 1.641 1.542
F 2.660 2.308 -0.245
H -0.271 -3.170 0.628
C -0.187 -1.164 -0.183
O 2.297 0.226 0.454
H -3.901 2.294 -2.578

**NC(=O)[C@@H]1C[C@@H]2CC[C@H](F)[C@H](OC(F)(F)F)[C@H]2C1, C11H15F4NO2**

Vibrational wavenumbers, cm⁻¹: 25, 26, 34, 54, 65, 109, 135, 173, 176, 209, 239, 242, 292, 302, 321, 338, 358, 433, 472, 477, 503, 535, 559, 576, 611, 629, 650, 662, 677, 742, 778, 780, 844, 855, 886, 906, 925, 944, 968, 985, 1006, 1046, 1070, 1079, 1082, 1089, 1127, 1130, 1139, 1162, 1170, 1194, 1202, 1231, 1248, 1262, 1277, 1285, 1296, 1304, 1323, 1334, 1344, 1349, 1356, 1380, 1384, 1394, 1406, 1417, 1429, 1445, 1481, 1496, 1500, 1504, 1627, 1764, 2968, 3036, 3039, 3044, 3049, 3058, 3062, 3067, 3086, 3092, 3101, 3110, 3115, 3609, 3751
Zero-point energy: 165.8 kcal/mol
Entropy at 298.15 K (vibrations below 60 cm^-1 counted as 60): 547.8 J/(mol K)
Rotational constants (GHz): 0.561, 0.286, 0.219

33
NC(=O)[C@@H]1C[C@@H]2CC[C@H](F)[C@H](OC(F)(F)F)[C@H]2C1
H -0.422 -0.199 2.166
H -3.511 -0.015 2.959
H -3.648 -1.725 3.183
C -2.661 -1.189 1.484
H 1.403 1.331 -2.677
N -3.384 -0.945 2.610
H -0.110 -1.320 -2.451
H -0.513 1.379 1.387
H -2.762 0.899 1.032
H -0.651 0.119 -3.306
C -0.075 -0.229 -2.448
H -0.629 1.387 -1.165
C 1.572 0.350 -0.066
C -2.064 -0.158 -0.755
O -2.424 -2.319 1.102
C -0.659 0.288 -1.147
C 0.164 -0.171 0.054
F 2.326 1.776 2.229
H 0.195 -1.264 0.055
H 3.227 0.243 -1.442
C 2.208 -0.136 -1.361
F 2.299 -1.523 -1.303
C -0.667 0.308 1.235
H -2.847 0.387 -1.280
H -2.179 -1.221 -0.969
C 3.083 0.816 1.671
H 1.852 -0.177 -3.457
F 3.788 0.243 2.627
O 2.357 -0.115 1.056
F 3.930 1.449 0.843
C -2.134 0.045 0.776
C 1.375 0.243 -2.573
H 1.565 1.443 -0.071